# Calculated proton affinities (isolated molecules, 298.15 K, machine-learned potential, ±0.4 kcal/mol)

## COCCC(C)=O

| ion formed | atom | proton affinity (kcal/mol) |
| --- | --- | --- |
| COCCC(C)=[OH+] | O | 211.2 |

## NNc1ccccc1S

| ion formed | atom | proton affinity (kcal/mol) |
| --- | --- | --- |
| N[NH2+]c1ccccc1S | N | 213.4 |
| [NH3+]Nc1ccccc1S | N | 213.2 |

## O=Cn1cccc1

| ion formed | atom | proton affinity (kcal/mol) |
| --- | --- | --- |
| [OH+]=Cn1cccc1 | O | 195.8 |